**Bonds broken and formed (calculated, isolated molecules, 298.15 K, bond dissociation enthalpies in kJ/mol, from a machine-learned potential, ±2 kJ/mol)**

NCCOC(=O)CF + N → NC(=O)CF + NCCO; broken C-O in NCCOC(=O)CF 417.0, N-H in N 448.6; formed C-N in NC(=O)CF 427.4, O-H in NCCO 445.9; ΔH 865.6 - 873.3 = -7.7 kJ/mol

NCCOC(=O)CO + F → NCF + COC(=O)CO; broken C-C in NCCOC(=O)CO 349.7, F-H in F 570.3; formed C-F in NCF 475.2, C-H in COC(=O)CO 418.4; ΔH 920.0 - 893.6 = 26.4 kJ/mol

NCCOC(=O)CON=O + N → NC(=O)CON=O + NCCO; broken C-O in NCCOC(=O)CON=O 418.6, N-H in N 448.6; formed C-N in NC(=O)CON=O 423.9, O-H in NCCO 445.9; ΔH 867.2 - 869.8 = -2.6 kJ/mol

NCCOC(=O)C[N+](=O)[O-] + [H][H] → NCCO + O=CC[N+](=O)[O-]; broken O-C in NCCOC(=O)C[N+](=O)[O-] 423.0, H-H in [H][H] 435.4; formed O-H in NCCO 445.9, C-H in O=CC[N+](=O)[O-] 378.5; ΔH 858.4 - 824.4 = 34.0 kJ/mol

NCOC(=O)CC(F)(F)F + CCl → CC(=O)OCN + FC(F)(F)CCl; broken C-C in NCOC(=O)CC(F)(F)F 385.9, C-Cl in CCl 349.7; formed C-C in CC(=O)OCN 388.5, C-Cl in FC(F)(F)CCl 345.5; ΔH 735.6 - 734.0 = 1.6 kJ/mol

NCOC(=O)CC(N)=O + OO → NC(=O)CC(=O)OO + NCO; broken O-C in NCOC(=O)CC(N)=O 375.6, O-O in OO 209.5; formed O-O in NC(=O)CC(=O)OO 197.0, C-O in NCO 386.6; ΔH 585.1 - 583.6 = 1.5 kJ/mol